Calculated reaction thermochemistry (gas phase, 298.15 K, ±0.03 eV)

reaction	ΔH (eV)	ΔG (eV)
CC(C)(C)CC(O)S(C)(=O)=O + C (methane) ⇌ CC (ethane) + CC(C)CC(O)S(C)(=O)=O	0.180	0.113
Sc1cccc(C=CCCc2ccccc2)c1 + O[N+](=O)[O-] (nitric acid) ⇌ O=[N+]([O-])c1cccc(CCC=Cc2cccc(S)c2)c1 + O (water)	-1.312	-1.273
O=C=C(CC1CCC1)c1ccco1 + [H][H] (hydrogen) ⇌ CCC(C)CC(=C=O)c1ccco1	-1.522	-1.201
C#CC1CCCCC1C(C)=O + NO (hydroxylamine) ⇌ C#CC1CCCCC1C(C)=NO + O (water)	-0.430	-0.356
COc1cccc(NC(=O)CCN)c1 + ClCl (chlorine) ⇌ COc1cccc(NC(=O)CC(N)Cl)c1 + Cl (hydrogen chloride)	-1.500	-1.455
CC(C)(C)c1ccc2nc(S(C)(=O)=O)[nH]c2c1 + ClCl (chlorine) ⇌ CC(C)(C)c1ccc2nc(S(=O)(=O)CCl)[nH]c2c1 + Cl (hydrogen chloride)	-0.989	-0.952
O=Cc1ccc(ON=O)o1 + C#N (hydrogen cyanide) ⇌ N#CC(O)c1ccc(ON=O)o1	-0.351	0.117
COC(O)(Cc1ccc(C)cc1)S(C)=O + O[N+](=O)[O-] (nitric acid) ⇌ COC(O)(Cc1ccc(C)cc1[N+](=O)[O-])S(C)=O + O (water)	-1.221	-1.136